# Enthalpies of homolysis, calculated (isolated molecules, 298.15 K, from a machine-learned potential, ±1.8 kJ/mol)

## CSC(=O)CCN

bond: radicals formed | enthalpy of homolysis (kJ/mol)
C-S: [CH3] + NCCC(=O)[S] | 324.2
C-S: C[S] + NCC[C]=O | 314.9
C-C: CS[C]=O + [CH2]CN | 352.7
C-C: [CH2]C(=O)SC + [CH2]N | 328.5
C-N: [CH2]CC(=O)SC + [NH2] | 363.3
C-H: [CH2]SC(=O)CCN + [H] | 400.1
C-H: CSC(=O)[CH]CN + [H] | 391.5
C-H: CSC(=O)C[CH]N + [H] | 381.7
N-H: CSC(=O)CC[NH] + [H] | 422.2

## CSC(=O)CCO

C-S: [CH3] + O=C([S])CCO | 326.4
C-S: C[S] + O=[C]CCO | 317.5
C-C: CS[C]=O + [CH2]CO | 355.8
C-C: [CH2]C(=O)SC + [CH2]O | 349.8
C-O: [CH2]CC(=O)SC + [OH] | 402.6
C-H: [CH2]SC(=O)CCO + [H] | 401.1
C-H: CSC(=O)[CH]CO + [H] | 395.4
C-H: CSC(=O)C[CH]O + [H] | 394.8
O-H: CSC(=O)CC[O] + [H] | 450.0

## CSC(=O)CF

C-S: [CH3] + O=C([S])CF | 326.7
C-S: C[S] + O=[C]CF | 317.8
C-C: CS[C]=O + [CH2]F | 341.2
C-F: [CH2]C(=O)SC + [F] | 436.4
C-H: [CH2]SC(=O)CF + [H] | 401.3
C-H: CSC(=O)[CH]F + [H] | 388.4

## CSC(=O)CN(C)C

C-S: [CH3] + CN(C)CC(=O)[S] | 307.4
C-S: C[S] + CN(C)C[C]=O | 311.0
C-C: CS[C]=O + [CH2]N(C)C | 311.8
C-N: [CH2]C(=O)SC + C[N]C | 311.2
C-N: C[N]CC(=O)SC + [CH3] | 331.4
C-H: [CH2]SC(=O)CN(C)C + [H] | 406.7
C-H: CSC(=O)[CH]N(C)C + [H] | 335.3
C-H: [CH2]N(C)CC(=O)SC + [H] | 394.4